# Conformers (computed, gas phase, atoms numbered as in the SMILES, hydrogens last, ±0.4 kJ/mol)

## O=C(O)[C@@]12COCCC[C@H]1[C@H](CCCC1CCCCC1)CCS2

| conformer | shape | ΔE (kJ/mol) |
| --- | --- | --- |
| 1 | O1-C2-O3-H24 0°; O1-C2-C4-C5 -127°; C10-C11-C12-C13 -180°; C11-C12-C13-C14 -176°; C12-C13-C14-C15 177° | 0.0 |
| 2 | O1-C2-O3-H24 1°; O1-C2-C4-C5 -132°; C10-C11-C12-C13 55°; C11-C12-C13-C14 -179°; C12-C13-C14-C15 -58° | 2.5 |
| 3 | O1-C2-O3-H24 177°; O1-C2-C4-C5 157°; C10-C11-C12-C13 156°; C11-C12-C13-C14 -75°; C12-C13-C14-C15 179°; hydrogen bond O3-H···O6 1.66 Å | 4.7 |
| 4 | O1-C2-O3-H24 -1°; O1-C2-C4-C5 55°; C10-C11-C12-C13 180°; C11-C12-C13-C14 -180°; C12-C13-C14-C15 60° | 11.2 |
| 5 | O1-C2-O3-H24 -2°; O1-C2-C4-C5 -150°; C10-C11-C12-C13 -54°; C11-C12-C13-C14 -178°; C12-C13-C14-C15 -178° | 11.6 |

## O=C(O)[C@@]12CSC[C@@H]1S[C@@H]1NCN(B(O)O)[C@H]12

| conformer | shape | ΔE (kJ/mol) |
| --- | --- | --- |
| 1 | O1-C2-O3-H18 0°; O1-C2-C4-C5 152°; C12-N13-B14-O15 173°; N13-B14-O15-H28 -180°; N13-B14-O16-H29 3° | 0.0 |
| 2 | O1-C2-O3-H18 0°; O1-C2-C4-C5 -150°; C12-N13-B14-O15 -163°; N13-B14-O15-H28 -175°; N13-B14-O16-H29 -178° | 1.4 |
| 3 | O1-C2-O3-H18 1°; O1-C2-C4-C5 150°; C12-N13-B14-O15 177°; N13-B14-O15-H28 -179°; N13-B14-O16-H29 180° | 12.0 |
| 4 | O1-C2-O3-H18 0°; O1-C2-C4-C5 -14°; C12-N13-B14-O15 -178°; N13-B14-O15-H28 -175°; N13-B14-O16-H29 -178° | 15.7 |

## O=C(O)[C@@]12CSC[C@@H]1S[C@H]1NCN(B(O)O)[C@@H]12

| conformer | shape | ΔE (kJ/mol) |
| --- | --- | --- |
| 1 | O1-C2-O3-H18 -175°; O1-C2-C4-C5 124°; C12-N13-B14-O15 -17°; N13-B14-O15-H28 178°; N13-B14-O16-H29 -16°; hydrogen bond O16-H···O1 1.87 Å | 0.0 |
| 2 | O1-C2-O3-H18 1°; O1-C2-C4-C5 -26°; C12-N13-B14-O15 179°; N13-B14-O15-H28 176°; N13-B14-O16-H29 180° | 17.8 |
| 3 | O1-C2-O3-H18 -1°; O1-C2-C4-C5 170°; C12-N13-B14-O15 172°; N13-B14-O15-H28 179°; N13-B14-O16-H29 2° | 22.2 |
| 4 | O1-C2-O3-H18 176°; O1-C2-C4-C5 138°; C12-N13-B14-O15 174°; N13-B14-O15-H28 -169°; N13-B14-O16-H29 -173° | 26.6 |
| 5 | O1-C2-O3-H18 -177°; O1-C2-C4-C5 2°; C12-N13-B14-O15 167°; N13-B14-O15-H28 177°; N13-B14-O16-H29 -3° | 35.2 |

## O=C(O)[C@@]12NCO[C@@]1(S)CS[C@@H](Cl)C[C@H]2F

| conformer | shape | ΔE (kJ/mol) |
| --- | --- | --- |
| 1 | O1-C2-O3-H17 -177°; O1-C2-C4-N5 -167°; O7-C8-S9-H21 71°; hydrogen bond O3-H···N5 1.87 Å | 0.0 |
| 2 | O1-C2-O3-H17 1°; O1-C2-C4-N5 1°; O7-C8-S9-H21 -67° | 3.5 |
| 3 | O1-C2-O3-H17 0°; O1-C2-C4-N5 -177°; O7-C8-S9-H21 122° | 10.9 |
| 4 | O1-C2-O3-H17 1°; O1-C2-C4-N5 104°; O7-C8-S9-H21 52° | 11.2 |
| 5 | O1-C2-O3-H17 171°; O1-C2-C4-N5 -91°; O7-C8-S9-H21 49° | 13.4 |

## O=C(O)[C@@]12NCO[C@@]1(S)CS[C@H](Cl)C[C@@H]2F

| conformer | shape | ΔE (kJ/mol) |
| --- | --- | --- |
| 1 | O1-C2-O3-H17 -176°; O1-C2-C4-N5 -171°; O7-C8-S9-H21 146°; hydrogen bond O3-H···N5 1.83 Å | 0.0 |
| 2 | O1-C2-O3-H17 -1°; O1-C2-C4-N5 130°; O7-C8-S9-H21 59° | 9.5 |
| 3 | O1-C2-O3-H17 3°; O1-C2-C4-N5 108°; O7-C8-S9-H21 53° | 16.4 |
| 4 | O1-C2-O3-H17 -177°; O1-C2-C4-N5 -168°; O7-C8-S9-H21 -172°; hydrogen bond O3-H···N5 1.83 Å | 18.3 |

## O=C(O)[C@@]12NCO[C@@]1(S)CS[C@H](Cl)C[C@H]2F

| conformer | shape | ΔE (kJ/mol) |
| --- | --- | --- |
| 1 | O1-C2-O3-H17 178°; O1-C2-C4-N5 -156°; O7-C8-S9-H21 166°; hydrogen bond O3-H···N5 1.88 Å | 0.0 |
| 2 | O1-C2-O3-H17 -177°; O1-C2-C4-N5 -163°; O7-C8-S9-H21 170°; hydrogen bond O3-H···N5 1.87 Å | 4.7 |
| 3 | O1-C2-O3-H17 -1°; O1-C2-C4-N5 -176°; O7-C8-S9-H21 126° | 11.7 |
| 4 | O1-C2-O3-H17 -1°; O1-C2-C4-N5 -173°; O7-C8-S9-H21 -53° | 17.9 |
| 5 | O1-C2-O3-H17 0°; O1-C2-C4-N5 -175°; O7-C8-S9-H21 168° | 20.5 |